## Conformers (computed, gas phase, atoms numbered as in the SMILES, hydrogens last, machine-learned potential, ±0.1 kcal/mol)

### NC[C@@H]1C(=O)NC(=O)[C@@H]1c1ccc([N+](=O)[O-])cc1

conformer: shape, ΔE (kcal/mol)
1: H19-N1-C2-C3 156°; N1-C2-C3-C4 54°; C7-C9-C10-C11 -25°; C12-C13-N14-O15 0°, 0.00
2: H19-N1-C2-C3 -140°; N1-C2-C3-C4 59°; C7-C9-C10-C11 167°; C12-C13-N14-O15 0°, 0.51
3: H19-N1-C2-C3 -177°; N1-C2-C3-C4 -73°; C7-C9-C10-C11 134°; C12-C13-N14-O15 -1°, 1.23
4: H19-N1-C2-C3 59°; N1-C2-C3-C4 -72°; C7-C9-C10-C11 152°; C12-C13-N14-O15 -179°; hydrogen bond N1-H···O5 2.30 Å, 1.36
5: H19-N1-C2-C3 163°; N1-C2-C3-C4 -174°; C7-C9-C10-C11 127°; C12-C13-N14-O15 179°, 1.36

### NC[C@@H]1CC(=O)NC1=O

1: H10-N1-C2-C3 -161°; N1-C2-C3-C4 61°, 0.00
2: H10-N1-C2-C3 -62°; N1-C2-C3-C4 -170°, 1.03
3: H10-N1-C2-C3 -50°; N1-C2-C3-C4 -178°, 1.37
4: H10-N1-C2-C3 -71°; N1-C2-C3-C4 -64°, 1.47
5: H10-N1-C2-C3 64°; N1-C2-C3-C4 62°, 1.59

### Nc1ccc([C@@H]2C(=O)NC(=O)[C@@H]2C(=O)O)cc1

1: H18-N1-C2-C3 -156°; C4-C5-C6-C7 36°; C10-C12-C13-O14 -40°; C12-C13-O15-H25 176°, 0.00
2: H18-N1-C2-C3 27°; C4-C5-C6-C7 74°; C10-C12-C13-O14 -163°; C12-C13-O15-H25 -3°; hydrogen bond O15-H···O11 1.81 Å, 0.12
3: H18-N1-C2-C3 -158°; C4-C5-C6-C7 -146°; C10-C12-C13-O14 -40°; C12-C13-O15-H25 177°, 0.20

### Nc1ccc([C@@H]2C(=O)NC(=O)[C@@H]2C(F)(F)F)cc1

1: H19-N1-C2-C3 -27°; C4-C5-C6-C7 -149°; C10-C12-C13-F14 -62°, 0.00
2: H19-N1-C2-C3 -26°; C4-C5-C6-C7 33°; C10-C12-C13-F14 -62°, 0.02
3: H19-N1-C2-C3 -157°; C4-C5-C6-C7 -138°; C10-C12-C13-F14 -173°, 0.02